**Reaction enthalpies from bond strengths (calculated, isolated molecules, 298.15 K, bond dissociation enthalpies in kcal/mol, ±0.6 kcal/mol)**

COC(=O)C=Cc1ccc(F)cc1 + chlorine (ClCl) → hydrogen chloride (Cl) + O=C(C=Cc1ccc(F)cc1)OCCl
Broken: H-C in COC(=O)C=Cc1ccc(F)cc1 98.9, Cl-Cl in chlorine (ClCl) 57.8
Formed: H-Cl in hydrogen chloride (Cl) 103.0, C-Cl in O=C(C=Cc1ccc(F)cc1)OCCl 80.4
ΔH = 156.7 - 183.4 = -26.7 kcal/mol

COC(=O)C=Cc1ccc(N)cc1 + ammonia (N) → NC=Cc1ccc(N)cc1 + methyl formate (COC=O)
Broken: C-C in COC(=O)C=Cc1ccc(N)cc1 107.5, N-H in ammonia (N) 107.2
Formed: C-N in NC=Cc1ccc(N)cc1 101.9, C-H in methyl formate (COC=O) 99.4
ΔH = 214.7 - 201.3 = 13.4 kcal/mol

COC(=O)C=Cc1cccs1 + hydrogen ([H][H]) → methane (C) + O=C(O)C=Cc1cccs1
Broken: C-O in COC(=O)C=Cc1cccs1 87.9, H-H in hydrogen ([H][H]) 104.1
Formed: C-H in methane (C) 104.7, O-H in O=C(O)C=Cc1cccs1 109.7
ΔH = 192.0 - 214.4 = -22.4 kcal/mol